## Computed reaction energies (gas phase, 298.15 K, ±3 kJ/mol)

| reaction | type | reaction enthalpy (kJ/mol) | Gibbs energy of reaction (kJ/mol) |
| --- | --- | --- | --- |
| COC(=O)C=Cc1ccco1 + water (O) ⇌ methanol (CO) + O=C(O)C=Cc1ccco1 | hydrolysis of the C(=O)-O bond | 20.9 | 15.7 |
| COC(=O)C=Cc1cccs1 + nitric acid (O[N+](=O)[O-]) ⇌ COC(=O)C=Cc1cc([N+](=O)[O-])cs1 + water (O) | nitration of the aromatic ring with nitric acid | -117.0 | -111.0 |
| COC=CC(=O)OCc1ccccc1 + water (O) ⇌ COCC(O)C(=O)OCc1ccccc1 | addition of water to the C=C bond | -12.4 | 33.6 |